**Bond dissociation enthalpies, calculated (gas phase, 298.15 K, from a machine-learned potential, ±2 kJ/mol)**

**CNC(=O)C(N)S(C)(=O)=O**

bond  radicals formed                                   bond dissociation enthalpy (kJ/mol)
C-N   methyl radical ([CH3]) + CS(=O)(=O)C(N)C([NH])=O  411
C-N   C[NH] + CS(=O)(=O)C(N)[C]=O                       430
C-C   CN[C]=O + CS(=O)(=O)[CH]N                         333
C-N   CNC(=O)[CH]S(C)(=O)=O + amino radical ([NH2])     368
C-S   CNC(=O)[CH]N + C[S](=O)=O                         238
C-S   CNC(=O)C(N)[S](=O)=O + methyl radical ([CH3])     299
C-H   [CH2]NC(=O)C(N)S(C)(=O)=O + hydrogen atom ([H])   392
N-H   C[N]C(=O)C(N)S(C)(=O)=O + hydrogen atom ([H])     464
C-H   CNC(=O)[C](N)S(C)(=O)=O + hydrogen atom ([H])     339
N-H   CNC(=O)C([NH])S(C)(=O)=O + hydrogen atom ([H])    428
C-H   [CH2]S(=O)(=O)C(N)C(=O)NC + hydrogen atom ([H])   435

**CNC(=O)C(N)S(C)=O**

bond  radicals formed                               bond dissociation enthalpy (kJ/mol)
C-N   methyl radical ([CH3]) + CS(=O)C(N)C([NH])=O  406
C-N   C[NH] + CS(=O)C(N)[C]=O                       434
C-C   CN[C]=O + CS(=O)[CH]N                         349
C-N   CNC(=O)[CH]S(C)=O + amino radical ([NH2])     362
C-S   CNC(=O)[CH]N + C[S]=O                         178
C-S   CNC(=O)C(N)[S]=O + methyl radical ([CH3])     240
C-H   [CH2]NC(=O)C(N)S(C)=O + hydrogen atom ([H])   391
N-H   C[N]C(=O)C(N)S(C)=O + hydrogen atom ([H])     470
C-H   CNC(=O)[C](N)S(C)=O + hydrogen atom ([H])     358
N-H   CNC(=O)C([NH])S(C)=O + hydrogen atom ([H])    427
C-H   [CH2]S(=O)C(N)C(=O)NC + hydrogen atom ([H])   429

**CNC(=O)C(N)SC**

bond  radicals formed                           bond dissociation enthalpy (kJ/mol)
C-N   methyl radical ([CH3]) + CSC(N)C([NH])=O  400
C-N   C[NH] + CSC(N)[C]=O                       415
C-C   CN[C]=O + CS[CH]N                         334
C-N   CNC(=O)[CH]SC + amino radical ([NH2])     323
C-S   CNC(=O)[CH]N + C[S]                       242
C-S   CNC(=O)C(N)[S] + methyl radical ([CH3])   318
C-H   [CH2]NC(=O)C(N)SC + hydrogen atom ([H])   394
N-H   C[N]C(=O)C(N)SC + hydrogen atom ([H])     451
C-H   CNC(=O)[C](N)SC + hydrogen atom ([H])     334
N-H   CNC(=O)C([NH])SC + hydrogen atom ([H])    426
C-H   [CH2]SC(N)C(=O)NC + hydrogen atom ([H])   397